## Conformers (calculated, isolated molecules, atoms numbered as in the SMILES, hydrogens last, from a machine-learned potential, ±0.1 kcal/mol)

### c1csc(CCC[C@@H]2O[C@H]3CC[C@@H]3CS2)n1

conformer,shape,ΔE (kcal/mol)
1,S3-C4-C5-C6 136°; C4-C5-C6-C7 -63°; C5-C6-C7-C8 172°; C6-C7-C8-O9 -45°; C7 on C8 axial; C11 on C10 equatorial; C12 on C13 equatorial,0.00
2,S3-C4-C5-C6 82°; C4-C5-C6-C7 64°; C5-C6-C7-C8 86°; C6-C7-C8-O9 -54°; C7 on C8 axial; C11 on C10 equatorial; C12 on C13 equatorial,0.09
3,S3-C4-C5-C6 76°; C4-C5-C6-C7 53°; C5-C6-C7-C8 51°; C6-C7-C8-O9 -177°,0.41
4,S3-C4-C5-C6 131°; C4-C5-C6-C7 -56°; C5-C6-C7-C8 -54°; C6-C7-C8-O9 -51°,0.58
5,S3-C4-C5-C6 -122°; C4-C5-C6-C7 63°; C5-C6-C7-C8 180°; C6-C7-C8-O9 -58°,0.87

### c1csc(CCC[C@@H]2O[C@H]3CC[C@H]3CS2)n1

conformer,shape,ΔE (kcal/mol)
1,S3-C4-C5-C6 123°; C4-C5-C6-C7 -59°; C5-C6-C7-C8 -57°; C6-C7-C8-O9 -52°,0.00
2,S3-C4-C5-C6 -130°; C4-C5-C6-C7 86°; C5-C6-C7-C8 -70°; C6-C7-C8-O9 -63°,0.83
3,S3-C4-C5-C6 -74°; C4-C5-C6-C7 -60°; C5-C6-C7-C8 -178°; C6-C7-C8-O9 -61°,0.90
4,S3-C4-C5-C6 108°; C4-C5-C6-C7 -65°; C5-C6-C7-C8 -178°; C6-C7-C8-O9 -62°,1.07
5,S3-C4-C5-C6 94°; C4-C5-C6-C7 171°; C5-C6-C7-C8 69°; C6-C7-C8-O9 -72°,1.85

### CC(C)/C=C/OCc1ccc(Cl)cc1

conformer,shape,ΔE (kcal/mol)
1,C1-C2-C4-C5 118°; C4-C5-O6-C7 -1°; C5-O6-C7-C8 73°; O6-C7-C8-C9 32°,0.00
2,C1-C2-C4-C5 119°; C4-C5-O6-C7 -1°; C5-O6-C7-C8 -179°; O6-C7-C8-C9 65°,0.33
3,C1-C2-C4-C5 -2°; C4-C5-O6-C7 -2°; C5-O6-C7-C8 72°; O6-C7-C8-C9 30°,0.60
4,C1-C2-C4-C5 -123°; C4-C5-O6-C7 -2°; C5-O6-C7-C8 73°; O6-C7-C8-C9 -148°,0.73